**Calculated electron affinities of radicals (gas phase, 298.15 K, ±2 kJ/mol)**

radical: anion | electron affinity (kJ/mol)
- COC(=O)[C](N)S(C)(=O)=O: COC(=O)[C-](N)S(C)(=O)=O | 199
- [CH2]S(=O)(=O)C(N)C(=O)OC: [CH2-]S(=O)(=O)C(N)C(=O)OC | 250